# Calculated enthalpies of isomers (gas phase, 298.15 K)

## C8H15N (±0.008 eV)

isomer	ΔH relative to the lowest isomer listed (eV)
C=C[C@H](CC)N/C=C\C	0.000
C=C[C@H](CC)N/C=C/C	0.012

## C7H9N3 (±0.02 eV)

isomer	ΔH relative to the lowest isomer listed (eV)
c1cc2c(cn1)CNCN2	0.000
C=Cc1cnc(CN)cn1	0.614

## C6H8O (±0.014 eV)

isomer	ΔH relative to the lowest isomer listed (eV)
O=C=CC1CCC1	0.000
CC(=O)C1=C[C@H]1C	0.814
C#CC/C=C/OC	1.164
C#C[C@H]1C[C@@H]1OC	1.524

## C8H13F3O2S (±0.03 eV)

isomer	ΔH relative to the lowest isomer listed (eV)
CS(=O)(=O)[C@@H]1CC[C@@H](C(F)(F)F)CC1	0.000
COC(=O)[C@H](CCSC)CC(F)(F)F	0.010
CS(=O)(=O)[C@H]1CCC[C@@H](C(F)(F)F)C1	0.015
CS(=O)(=O)[C@H]1CCCC[C@@H]1C(F)(F)F	0.257
CO[C@]1(O)[C@H](C(F)(F)F)C[C@H](S)[C@H]1C	0.363
CCO[C@H]1C[C@H](OC(F)(F)F)CCS1	0.511
CO[C@]1(C)CCS[C@@H](OC(F)(F)F)C1	0.627
C[S@](=O)[C@@H]1CC[C@@H](OC(F)(F)F)CC1	0.678

## C7H9NO3S2 (±0.01 eV)

isomer	ΔH relative to the lowest isomer listed (eV)
C[S@](=O)N[C@@H](C(=O)O)c1cccs1	0.000
C[S@](=O)N[C@H](C(=O)O)c1cccs1	0.037

## C10H16N6O5S (±0.014 eV)

isomer	ΔH relative to the lowest isomer listed (eV)
NN[C@H]1CCO[C@H](C(=O)Nc2nsnc2CO)N(C(=O)O)C1	0.000
NN[C@H]1CCO[C@@H](C(=O)Nc2nsnc2CO)N(C(=O)O)C1	0.052